# Calculated conformers (gas phase, atoms numbered as in the SMILES, hydrogens last, ±0.4 kJ/mol)

## CC(=O)CC1=CCCC1

conformer: shape, relative energy (kJ/mol)
1: C1-C2-C4-C5 -80°; C2-C4-C5-C6 116°, 0.00
2: C1-C2-C4-C5 173°; C2-C4-C5-C6 113°, 1.72
3: C1-C2-C4-C5 81°; C2-C4-C5-C6 17°, 3.54
4: C1-C2-C4-C5 81°; C2-C4-C5-C6 10°, 3.72
5: C1-C2-C4-C5 54°; C2-C4-C5-C6 91°, 5.10

## CC(=O)CC1=CCC[C@@H]1Br

1: C1-C2-C4-C5 -179°; C2-C4-C5-C6 -121°, 0.00
2: C1-C2-C4-C5 -170°; C2-C4-C5-C6 -117°, 4.04
3: C1-C2-C4-C5 99°; C2-C4-C5-C6 -110°, 4.19
4: C1-C2-C4-C5 -63°; C2-C4-C5-C6 108°, 7.29

## CC(=O)CC1=CCC[C@@H]1CC#N

1: C1-C2-C4-C5 169°; C2-C4-C5-C6 108°; C8-C9-C10-C11 174°, 0.00
2: C1-C2-C4-C5 94°; C2-C4-C5-C6 -115°; C8-C9-C10-C11 -64°, 2.62
3: C1-C2-C4-C5 -77°; C2-C4-C5-C6 99°; C8-C9-C10-C11 -61°, 3.95
4: C1-C2-C4-C5 167°; C2-C4-C5-C6 87°; C8-C9-C10-C11 171°, 4.60
5: C1-C2-C4-C5 87°; C2-C4-C5-C6 -116°; C8-C9-C10-C11 57°, 6.16

## CC(=O)CC1=CCC[C@@H]1CF

1: C1-C2-C4-C5 160°; C2-C4-C5-C6 109°; C8-C9-C10-F11 176°, 0.00
2: C1-C2-C4-C5 91°; C2-C4-C5-C6 -113°; C8-C9-C10-F11 -62°, 1.71
3: C1-C2-C4-C5 -60°; C2-C4-C5-C6 103°; C8-C9-C10-F11 -57°, 3.52
4: C1-C2-C4-C5 -66°; C2-C4-C5-C6 104°; C8-C9-C10-F11 -58°, 3.82
5: C1-C2-C4-C5 155°; C2-C4-C5-C6 91°; C8-C9-C10-F11 175°, 4.38

## CC(=O)CC1=CCC[C@@H]1c1ccncc1

1: C1-C2-C4-C5 -167°; C2-C4-C5-C6 -123°; C8-C9-C10-C11 123°, 0.00
2: C1-C2-C4-C5 90°; C2-C4-C5-C6 -116°; C8-C9-C10-C11 140°, 3.08
3: C1-C2-C4-C5 179°; C2-C4-C5-C6 -119°; C8-C9-C10-C11 -57°, 3.59
4: C1-C2-C4-C5 -62°; C2-C4-C5-C6 119°; C8-C9-C10-C11 142°, 6.32
5: C1-C2-C4-C5 82°; C2-C4-C5-C6 20°; C8-C9-C10-C11 121°, 6.64

## CC(=O)C[C@@H]1C=CCC1

1: C1-C2-C4-C5 -173°; C2-C4-C5-C6 -177°, 0.00
2: C1-C2-C4-C5 171°; C2-C4-C5-C6 -67°, 0.12
3: C1-C2-C4-C5 -175°; C2-C4-C5-C6 -174°, 0.64
4: C1-C2-C4-C5 81°; C2-C4-C5-C6 -179°, 3.28
5: C1-C2-C4-C5 -101°; C2-C4-C5-C6 58°, 4.36